Acidities, computed (isolated molecules, 298.15 K, ±0.02 eV)

**FCN1CCCC(S)C1**

ion formed	atom	deprotonation enthalpy (eV)
FCN1CCCC([S-])C1	S	15.115

**CC(C)(C)c1c[nH]c(Cl)n1**

ion formed	atom	deprotonation enthalpy (eV)
CC(C)(C)c1c[n-]c(Cl)n1	N	14.688

**O=[N+]([O-])c1ccc2nc([N+](=O)[O-])[nH]c2c1**

ion formed	atom	deprotonation enthalpy (eV)
O=[N+]([O-])c1ccc2nc([N+](=O)[O-])[n-]c2c1	N	13.518